**Computed tautomers (isolated molecules, 298.15 K, ±0.4 kcal/mol)**

tautomer A,tautomer B,ΔH (A to B) (kcal/mol),ΔG (A to B) (kcal/mol),B at equilibrium (%)
C=C(C)CC(=O)N=[N+]=[N-],C=C(C)C=C(O)N=[N+]=[N-],15.9,16.2,<1